Calculated positions (Å) and forces (eV/Å, ±0.009), distorted molecules. Atoms in the order of the SMILES, hydrogens last

C#C/C=C/C=C\C=C/[S@@](C)=O:

Energy above the relaxed shape: 8.129 eV

atom  x (Å)   y (Å)   z (Å)   Fx (eV/Å)  Fy (eV/Å)  Fz (eV/Å)
C1    2.464   -4.955  -0.953  -2.346     9.173      -2.407
C2    2.002   -3.875  -1.326  1.857      0.463      0.312
C3    1.851   -2.425  -1.661  4.416      -5.717     -3.529
C4    0.989   -1.742  -1.074  -3.730     5.411      3.406
C5    0.775   -0.295  -1.529  1.365      -1.301     -0.063
C6    -0.058  0.444   -0.795  -2.140     5.799      -0.190
C7    -1.057  0.358   0.554   16.965     -17.490    -13.292
C8    -1.771  1.097   1.005   -11.065    13.718     5.768
S9    -2.235  2.742   0.584   -3.561     -2.341     6.681
C10   -1.593  3.435   2.305   4.605      -10.392    -0.274
O11   -1.315  3.309   -0.240  5.330      3.621      -6.352
H12   2.579   -5.857  -0.774  1.195      -7.817     1.686
H13   2.448   -1.992  -2.513  -0.732     -0.830     0.852
H14   0.560   -2.081  -0.063  0.174      0.490      -1.974
H15   1.471   0.230   -2.519  -2.404     -1.919     3.185
H16   -0.155  1.498   -1.236  0.160      -1.391     0.768
H17   -0.839  -0.770  0.579   -1.297     1.533      2.053
H18   -2.281  0.850   1.812   -2.777     -1.148     3.671
H19   -1.932  4.278   2.142   -1.953     8.787      -0.950
H20   -2.224  2.926   3.008   0.215      -0.213     0.881
H21   -0.310  3.091   2.366   -4.280     1.566      -0.233

C#CC[C@@H]1O[C@@H]1[C@H]1CO1:

Energy above the relaxed shape: 4.850 eV

atom  x (Å)   y (Å)   z (Å)   Fx (eV/Å)  Fy (eV/Å)  Fz (eV/Å)
C1    0.959   2.358   -1.817  -4.718     16.230     -13.206
C2    1.243   1.554   -1.142  4.992      -13.802    10.254
C3    1.630   0.354   -0.355  -15.318    1.510      -0.919
C4    0.842   0.605   1.108   -3.535     -5.004     -3.398
O5    0.427   -0.688  1.770   0.514      2.424      0.797
C6    -0.711  0.070   1.329   4.304      1.591      -1.014
C7    -1.407  -0.541  0.219   2.049      -6.106     1.375
C8    -1.063  -2.075  -0.319  -3.750     5.663      1.910
O9    -2.189  -1.660  0.558   0.229      -0.685     -0.380
H10   0.801   3.305   -2.596  0.352      -3.352     2.800
H11   2.471   0.343   -0.094  12.684     -0.580     3.091
H12   1.172   -0.570  -0.762  0.782      0.645      0.160
H13   1.134   1.484   1.565   0.639      1.194      1.847
H14   -1.306  0.683   2.012   0.326      -0.585     0.284
H15   -1.712  -0.044  -0.562  -2.031     3.186      -3.658
H16   -0.345  -2.581  0.143   2.781      -1.960     1.870
H17   -1.436  -2.331  -1.247  -0.299     -0.371     -1.809